# Bond strengths of C#Cc1ccc(C(N)=O)nn1, calculated (gas phase, 298.15 K, machine-learned potential, ±2 kJ/mol)

bond	radicals formed	bond dissociation enthalpy (kJ/mol)
C-C	[C]#C + NC(=O)c1cc[c]nn1	563.0
C-C	C#Cc1cc[c]nn1 + N[C]=O	425.9
C-N	C#Cc1ccc([C]=O)nn1 + [NH2]	445.5
C-H	[C]#Cc1ccc(C(N)=O)nn1 + [H]	560.9
C-H	C#Cc1[c]cc(C(N)=O)nn1 + [H]	471.9
C-H	C#Cc1c[c]c(C(N)=O)nn1 + [H]	479.6
N-H	C#Cc1ccc(C([NH])=O)nn1 + [H]	490.1